Bonds broken and formed, computed (gas phase, 298.15 K, bond dissociation enthalpies in kcal/mol, ±0.5 kcal/mol):

O=C(O)CCC=NO + OO -> O=C(O)CCC(O)=NO + O; broken C-H in O=C(O)CCC=NO 104.4, O-O in OO 50.1; formed C-O in O=C(O)CCC(O)=NO 112.5, H-O in O 118.6; ΔH 154.5 - 231.1 = -76.6 kcal/mol

O=[N+]([O-])CC=NO + [H][H] -> O=[NH+][O-] + CC=NO; broken N-C in O=[N+]([O-])CC=NO 44.0, H-H in [H][H] 104.1; formed N-H in O=[NH+][O-] 70.4, C-H in CC=NO 87.8; ΔH 148.1 - 158.2 = -10.1 kcal/mol